Computed effects of one substituent (gas phase, 298.15 K, ±2 kJ/mol)

Bond dissociation enthalpy

substituent,molecule,product,bond dissociation enthalpy (kJ/mol)
vinyl,C=CCCCP(C)C,C=C[CH]CCP(C)C + [H],357
formyl,CP(C)CCCC=O,CP(C)CC[CH]C=O + [H],376
chloromethyl,CP(C)CCCCCl,CP(C)CC[CH]CCl + [H],409
methylsulfinyl,CP(C)CCCS(C)=O,CP(C)CC[CH]S(C)=O + [H],410
hydroxymethyl,CP(C)CCCCO,CP(C)CC[CH]CO + [H],411
bromo,CP(C)CCCBr,CP(C)CC[CH]Br + [H],413
2-hydroxyethyl,CP(C)CCCCCO,CP(C)CC[CH]CCO + [H],415
H,CCCP(C)C,[CH2]CCP(C)C + [H],424

substituent,molecule,product,bond dissociation enthalpy (kJ/mol)
isopropyl,CSc1cccc2ccc(C(C)C)cc12,CSc1cccc2[c]cc(C(C)C)cc12 + [H],472
ethyl,CCc1ccc2cccc(SC)c2c1,CCc1c[c]c2cccc(SC)c2c1 + [H],472
vinyl,C=Cc1ccc2cccc(SC)c2c1,C=Cc1c[c]c2cccc(SC)c2c1 + [H],472
hydroxymethyl,CSc1cccc2ccc(CO)cc12,CSc1cccc2[c]cc(CO)cc12 + [H],473
methylthio,CSc1ccc2cccc(SC)c2c1,CSc1c[c]c2cccc(SC)c2c1 + [H],473
mercapto,CSc1cccc2ccc(S)cc12,CSc1cccc2[c]cc(S)cc12 + [H],473
acetamido,CSc1cccc2ccc(NC(C)=O)cc12,CSc1cccc2[c]cc(NC(C)=O)cc12 + [H],473
ethynyl,C#Cc1ccc2cccc(SC)c2c1,C#Cc1c[c]c2cccc(SC)c2c1 + [H],474

Deprotonation enthalpy

substituent,molecule,product,deprotonation enthalpy (kJ/mol)
carbamoyl,N#CC(Cc1ccncc1)C(N)=O,N#C[C-](Cc1ccncc1)C(N)=O,1406
propynyl,CC#CC(C#N)Cc1ccncc1,CC#C[C-](C#N)Cc1ccncc1,1459
propargyl,C#CCC(C#N)Cc1ccncc1,C#CC[C-](C#N)Cc1ccncc1,1512
cyclobutyl,N#CC(Cc1ccncc1)C1CCC1,N#C[C-](Cc1ccncc1)C1CCC1,1522
H,N#CCCc1ccncc1,N#C[CH-]Cc1ccncc1,1527
amino,N#CC(N)Cc1ccncc1,N#C[C-](N)Cc1ccncc1,1534